## Bonds broken and formed, computed (gas phase, 298.15 K, bond dissociation enthalpies in kcal/mol, ±0.6 kcal/mol)

CC(C)c1cnc([N+](=O)[O-])nc1 + S → O=[N+]([O-])c1ncc(S)cn1 + CCC; broken C-C in CC(C)c1cnc([N+](=O)[O-])nc1 105.0, S-H in S 90.9; formed C-S in O=[N+]([O-])c1ncc(S)cn1 89.7, C-H in CCC 98.4; ΔH 195.9 - 188.1 = 7.8 kcal/mol